# Binding of pairs of molecules, calculated (isolated molecules, best geometry found, against the relaxed molecules far apart, from a machine-learned potential, ±0.1 kcal/mol)

| pair | interaction energy (kcal/mol) | closest contact |
| --- | --- | --- |
| CN(C)C with CC=O | -5.1 | H···O 2.62 Å |